# Deprotonation enthalpies of CSCC(C)C#N (computed, isolated molecules, 298.15 K, from a machine-learned potential, ±0.4 kcal/mol)

| ion formed | atom | deprotonation enthalpy (kcal/mol) |
| --- | --- | --- |
| CSC[C-](C)C#N | C | 364.2 |